**Effects of one substituent (calculated, isolated molecules, 298.15 K, ±1.9 kJ/mol)**

Bond dissociation enthalpy:

| substituent | molecule | product | bond dissociation enthalpy (kJ/mol) |
| --- | --- | --- | --- |
| tert-butyl | CC(C)(C)C1CCCCO1 | CC(C)(C)C1[CH]CCCO1 + [H] | 418 |
| acetoxy | CC(=O)OC1CCCCO1 | CC(=O)OC1[CH]CCCO1 + [H] | 420 |
| aminomethyl | NCC1CCCCO1 | NCC1[CH]CCCO1 + [H] | 421 |
| carbamoyl | NC(=O)C1CCCCO1 | NC(=O)C1[CH]CCCO1 + [H] | 421 |
| cyclopropyl | C1CCC(C2CC2)OC1 | [CH]1CCCOC1C1CC1 + [H] | 421 |
| benzyl | c1ccc(CC2CCCCO2)cc1 | [CH]1CCCOC1Cc1ccccc1 + [H] | 421 |
| acetamido | CC(=O)NC1CCCCO1 | CC(=O)NC1[CH]CCCO1 + [H] | 421 |
| ethynyl | C#CC1CCCCO1 | C#CC1[CH]CCCO1 + [H] | 422 |

| substituent | molecule | product | bond dissociation enthalpy (kJ/mol) |
| --- | --- | --- | --- |
| tert-butyl | C=CCC(C)CC(C)(C)C | [CH2]C=C + C[CH]CC(C)(C)C | 299 |
| aminomethyl | C=CCC(C)CCN | [CH2]C=C + C[CH]CCN | 305 |
| ethyl | C=CCC(C)CCC | [CH2]C=C + C[CH]CCC | 305 |
| dimethylamino | C=CCC(C)CN(C)C | [CH2]C=C + C[CH]CN(C)C | 307 |
| formyl | C=CCC(C)CC=O | [CH2]C=C + C[CH]CC=O | 308 |
| fluoro | C=CCC(C)CF | [CH2]C=C + C[CH]CF | 311 |
| methoxycarbonyl | C=CCC(C)CC(=O)OC | [CH2]C=C + C[CH]CC(=O)OC | 311 |
| ethynyl | C#CCC(C)CC=C | C#CC[CH]C + [CH2]C=C | 314 |

Deprotonation enthalpy:

| substituent | molecule | product | deprotonation enthalpy (kJ/mol) |
| --- | --- | --- | --- |
| carbamoyl | COC(=O)C(O)C(N)=O | COC(=O)C([O-])C(N)=O | 1484 |
| trifluoromethyl | COC(=O)C(O)C(F)(F)F | COC(=O)C([O-])C(F)(F)F | 1486 |
| acetyl | COC(=O)C(O)C(C)=O | COC(=O)C([O-])C(C)=O | 1502 |
| hydroxymethyl | COC(=O)C(O)CO | COC(=O)C([O-])CO | 1504 |
| phenyl | COC(=O)C(O)c1ccccc1 | COC(=O)C([O-])c1ccccc1 | 1513 |
| cyclopropyl | COC(=O)C(O)C1CC1 | COC(=O)C([O-])C1CC1 | 1538 |
| ethyl | CCC(O)C(=O)OC | CCC([O-])C(=O)OC | 1539 |
| methyl | COC(=O)C(C)O | COC(=O)C(C)[O-] | 1543 |